## Conformers, computed (isolated molecules, atoms numbered as in the SMILES, hydrogens last, from a machine-learned potential, ±0.004 eV)

### COC(=O)c1cc(F)cc(C(N)=O)n1

conformer,shape,energy above the lowest (eV)
1,C1-O2-C3-O4 0°; O2-C3-C5-C6 -179°; C9-C10-C11-N12 -180°; C10-C11-N12-H20 -1°,0.000
2,C1-O2-C3-O4 0°; O2-C3-C5-C6 1°; C9-C10-C11-N12 -180°; C10-C11-N12-H20 -1°,0.030

### C=C[C@H](S/C=C/[N+](=O)[O-])C(C)(C)C

conformer,shape,energy above the lowest (eV)
1,C1-C2-C3-S4 -115°; C2-C3-S4-C5 63°; C3-S4-C5-C6 177°; C5-C6-N7-O8 2°; C2-C3-C10-C11 -174°,0.000
2,C1-C2-C3-S4 16°; C2-C3-S4-C5 66°; C3-S4-C5-C6 -179°; C5-C6-N7-O8 0°; C2-C3-C10-C11 -171°,0.078
3,C1-C2-C3-S4 -120°; C2-C3-S4-C5 144°; C3-S4-C5-C6 174°; C5-C6-N7-O8 -180°; C2-C3-C10-C11 180°,0.079
4,C1-C2-C3-S4 -102°; C2-C3-S4-C5 -49°; C3-S4-C5-C6 -174°; C5-C6-N7-O8 180°; C2-C3-C10-C11 -54°,0.096

### C=C[C@H](S/C=C\[N+](=O)[O-])C(C)(C)C

conformer,shape,energy above the lowest (eV)
1,C1-C2-C3-S4 -117°; C2-C3-S4-C5 64°; C3-S4-C5-C6 177°; C5-C6-N7-O8 2°; C2-C3-C10-C11 -175°,0.000
2,C1-C2-C3-S4 -122°; C2-C3-S4-C5 141°; C3-S4-C5-C6 178°; C5-C6-N7-O8 1°; C2-C3-C10-C11 60°,0.093
3,C1-C2-C3-S4 -98°; C2-C3-S4-C5 -47°; C3-S4-C5-C6 -179°; C5-C6-N7-O8 -1°; C2-C3-C10-C11 -171°,0.124

### CN(C)c1cnnc(CO[C@H]2[C@H](C#N)[C@@H]2C(F)(F)F)c1C=O

conformer,shape,energy above the lowest (eV)
1,C1-N2-C4-C5 -9°; N7-C8-C9-O10 -80°; C8-C9-O10-C11 -50°; C9-O10-C11-C12 94°; C12-C15-C16-F17 -162°,0.000
2,C1-N2-C4-C5 13°; N7-C8-C9-O10 -73°; C8-C9-O10-C11 -61°; C9-O10-C11-C12 91°; C12-C15-C16-F17 78°,0.065
3,C1-N2-C4-C5 -128°; N7-C8-C9-O10 -112°; C8-C9-O10-C11 -174°; C9-O10-C11-C12 82°; C12-C15-C16-F17 -44°,0.093
4,C1-N2-C4-C5 -11°; N7-C8-C9-O10 112°; C8-C9-O10-C11 158°; C9-O10-C11-C12 85°; C12-C15-C16-F17 -164°,0.133

### CN(C)c1cnnc(CO[C@H]2[C@@H](C#N)[C@H]2C(F)(F)F)c1C=O

conformer,shape,energy above the lowest (eV)
1,C1-N2-C4-C5 137°; N7-C8-C9-O10 94°; C8-C9-O10-C11 -69°; C9-O10-C11-C12 102°; C12-C15-C16-F17 154°,0.000
2,C1-N2-C4-C5 -10°; N7-C8-C9-O10 -98°; C8-C9-O10-C11 -126°; C9-O10-C11-C12 111°; C12-C15-C16-F17 -87°,0.097

### C[C@H](CNN)[C@H]1C[C@H]2[C@@H]1[C@H](N[C@@H]1CCCN1)CC[C@H]2B(O)O

conformer,shape,energy above the lowest (eV)
1,C1-C2-C3-N4 64°; C2-C3-N4-N5 75°; C3-N4-N5-H30 -156°; C1-C2-C6-C7 73°; C9-C10-N11-C12 62°,0.000
2,C1-C2-C3-N4 173°; C2-C3-N4-N5 -74°; C3-N4-N5-H30 -85°; C1-C2-C6-C7 -52°; C9-C10-N11-C12 -178°,0.040
3,C1-C2-C3-N4 63°; C2-C3-N4-N5 180°; C3-N4-N5-H30 -83°; C1-C2-C6-C7 -50°; C9-C10-N11-C12 168°,0.073
4,C1-C2-C3-N4 60°; C2-C3-N4-N5 -177°; C3-N4-N5-H30 32°; C1-C2-C6-C7 -53°; C9-C10-N11-C12 172°,0.084